**Geometry, calculated (gas phase, Å, at the energy minimum)**

C=C[C@@]1(N(C)c2ccccc2B(O)O)C[C@@](F)(Br)N[C@H]1C(F)(F)F, C14H16BBrF4N2O2:

40
C14H16BBrF4N2O2
C 0.73 0.42 -1.34
H -0.05 2.55 -3.86
O -2.46 1.42 -1.73
H -1.06 1.47 0.41
F -2.92 -0.87 0.25
F -3.20 -1.82 2.16
H -0.99 -2.27 1.11
H 3.69 1.98 -1.85
O -1.90 -0.48 -3.11
C 2.65 1.72 -1.98
N -0.57 -1.30 2.95
H -0.07 -2.71 -0.51
H 2.67 0.23 -0.43
H -1.05 -1.93 3.57
F -2.78 0.28 2.06
N 0.06 -0.60 -0.56
C 0.54 2.03 -3.11
H 0.90 1.58 2.78
C 0.49 -1.93 -1.01
H 0.27 -2.00 -2.08
C 0.83 -1.47 2.93
H 1.90 -1.51 1.11
C -0.05 1.05 -2.31
C -0.31 1.09 1.10
H 2.33 3.13 -3.56
C 0.17 1.89 2.05
H -3.37 1.10 -1.72
C -2.48 -0.89 1.51
C -1.02 -1.28 1.57
H 1.56 -2.11 -0.87
C 2.07 0.74 -1.18
H -0.19 2.91 2.12
B -1.56 0.63 -2.38
H -2.83 -0.70 -3.09
Br 1.64 -0.84 4.58
C 1.88 2.37 -2.94
H 1.96 0.07 1.89
F 1.16 -2.82 2.87
C 1.32 -0.78 1.67
C 0.04 -0.36 0.89

Rotational constants (GHz): 0.302, 0.146, 0.117

C=C[C@@]1(N)C[C@@H]([N+](=O)[O-])C[C@]1(CO)C(F)F, C9H14F2N2O3:

30
C9H14F2N2O3
H 1.51 0.63 -1.92
H 0.65 0.60 2.63
H -1.90 0.40 -0.82
C -0.23 1.72 -1.14
O -0.47 -1.66 2.23
O -0.32 2.63 -3.27
H 1.68 -1.34 1.41
H -0.41 -1.20 -1.68
H -1.63 -1.55 0.51
F 0.57 2.24 1.50
C 0.36 -1.42 -0.95
H -2.17 -0.52 1.85
H 2.71 -0.78 0.27
H 1.81 1.58 -0.46
C -0.46 0.22 0.78
C 0.90 -2.64 -0.93
C -0.02 1.09 1.95
H -0.10 2.77 -0.94
H -1.90 1.79 0.27
F -1.13 1.50 2.64
H 0.57 -3.40 -1.62
N -0.65 1.68 -2.59
H -0.99 -2.36 2.62
C -1.30 -0.92 1.33
C -1.27 1.06 -0.23
H 1.67 -2.91 -0.23
C 0.77 -0.27 -0.06
C 1.09 0.94 -0.96
O -1.24 0.69 -3.01
N 1.90 -0.54 0.82

Rotational constants (GHz): 0.717, 0.464, 0.365

C=C[C@@]1(N)C[C@H]([N+](=O)[O-])C[C@]1(CO)C(F)F, C9H14F2N2O3:

30
C9H14F2N2O3
N 0.18 -1.76 0.40
O -2.18 -0.87 2.63
C -0.50 0.62 1.90
C 1.82 -0.36 -0.87
C 0.88 0.34 1.33
C -0.65 0.35 -0.55
H -2.37 0.49 0.82
F -0.94 -1.24 -2.29
H 0.24 1.06 -2.39
H -1.49 1.99 0.59
C -1.38 0.91 0.69
H 3.36 -1.29 -1.95
H -0.50 1.42 2.63
H -1.99 -1.37 -0.60
H 1.35 1.29 1.11
F -2.63 0.07 -1.82
H 2.18 0.64 -1.10
C -1.58 -0.61 -1.26
H 0.12 -2.36 -0.42
N -1.01 -0.56 2.72
C 0.61 -0.41 0.02
H 2.17 -2.43 -1.13
H 0.64 3.18 -1.42
C -0.29 1.47 -1.52
C 2.48 -1.41 -1.34
H 1.51 -0.23 2.01
H -1.21 1.94 -1.87
H 0.86 -2.18 1.02
O 0.53 2.42 -0.84
O -0.21 -1.08 3.48

Rotational constants (GHz): 0.684, 0.466, 0.415

C=C[C@@]1(N)C[C@H]1OC(F)(F)F, C6H8F3NO:

19
C6H8F3NO
C 1.35 -0.10 1.25
H 0.96 -0.71 2.05
C 0.33 0.62 0.38
N 0.79 1.85 -0.18
H 1.83 -0.41 -0.90
F -0.89 -1.19 -1.88
F -0.70 -3.27 -1.34
H 0.69 2.61 0.49
O 0.44 -1.83 -0.21
C -2.01 1.40 0.66
H 0.25 2.10 -1.00
H -1.78 2.39 0.30
C -0.05 -2.13 -1.42
C 1.09 -0.58 -0.13
H -1.37 -0.54 1.11
C -1.09 0.44 0.75
H -3.04 1.21 0.95
H 2.29 0.40 1.44
F 0.91 -2.26 -2.34

Rotational constants (GHz): 1.861, 0.759, 0.674

C=C[C@@]1(N)CCc2nccc(S(N)(=O)=O)c2O[C@@H]1N(C)C, C13H20N4O3S:

41
C13H20N4O3S
C -1.54 1.61 -0.29
H 0.62 4.38 -1.80
N -0.92 -2.83 -0.42
H -2.50 0.54 1.31
C -2.27 -0.84 -0.34
N -2.02 2.85 -0.37
O 2.60 3.11 -2.59
O 2.95 1.56 -0.67
H 2.44 0.40 1.41
C 2.10 -1.89 0.05
C 2.02 -0.46 1.94
H -0.44 -1.27 3.14
C 0.03 3.59 -1.36
N 2.10 0.72 -2.82
H 2.70 -1.11 -0.44
H -1.69 4.80 -0.92
C -1.25 3.82 -0.88
H 2.79 -2.59 0.52
C -1.17 -1.63 0.39
H -3.18 -1.42 -0.28
C -0.24 1.30 -0.70
H 1.41 -0.10 2.77
H -2.01 -0.77 -1.40
H -1.84 -2.29 3.78
C -2.51 0.56 0.21
C -1.32 -1.87 2.93
S 2.20 1.99 -1.80
H -3.50 0.91 -0.07
H 1.54 -2.42 -0.71
N 1.23 -1.33 1.08
H 2.84 -1.04 2.37
C -1.74 -2.12 1.69
H -0.26 0.04 1.37
H 1.67 0.96 -3.70
O 0.30 0.05 -0.62
H -0.59 -2.57 -1.34
H 1.68 -0.09 -2.37
H -0.22 -3.41 0.03
C 0.04 -0.70 0.62
H -2.60 -2.77 1.55
C 0.54 2.31 -1.26

Rotational constants (GHz): 0.453, 0.254, 0.196